Proton affinities of COc1cncs1 (calculated, isolated molecules, 298.15 K, ±0.4 kcal/mol)

ion formed,atom,proton affinity (kcal/mol)
COc1c[nH+]cs1,N,219.8
C[OH+]c1cncs1,O,174.6